**Bond dissociation enthalpy by substituent (calculated, gas phase, 298.15 K, ±0.5 kcal/mol)**

| substituent | molecule | product | bond dissociation enthalpy (kcal/mol) |
| --- | --- | --- | --- |
| dihydroxyboryl | COc1ccc([SiH2]CB(O)O)cc1 | COc1ccc([SiH2])cc1 + [CH2]B(O)O | 86.9 |
| formyl | COc1ccc([SiH2]CC=O)cc1 | COc1ccc([SiH2])cc1 + [CH2]C=O | 81.3 |
| nitro | COc1ccc([SiH2]C[N+](=O)[O-])cc1 | COc1ccc([SiH2])cc1 + [CH2][N+](=O)[O-] | 86.6 |
| 4-chlorophenyl | COc1ccc([SiH2]Cc2ccc(Cl)cc2)cc1 | COc1ccc([SiH2])cc1 + [CH2]c1ccc(Cl)cc1 | 76.2 |
| difluoromethyl | COc1ccc([SiH2]CC(F)F)cc1 | COc1ccc([SiH2])cc1 + [CH2]C(F)F | 89.2 |
| H | COc1ccc([SiH2]C)cc1 | COc1ccc([SiH2])cc1 + [CH3] | 88.2 |
| carbamoyl | COc1ccc([SiH2]CC(N)=O)cc1 | COc1ccc([SiH2])cc1 + [CH2]C(N)=O | 85.3 |

| substituent | molecule | product | bond dissociation enthalpy (kcal/mol) |
| --- | --- | --- | --- |
| dihydroxyboryl | CC(=O)OC(C[SiH3])B(O)O | [CH2]C(=O)OC(C[SiH3])B(O)O + [H] | 98.5 |
| H | CC(=O)OCC[SiH3] | [CH2]C(=O)OCC[SiH3] + [H] | 98.5 |
| 2-oxopropyl | CC(=O)CC(C[SiH3])OC(C)=O | [CH2]C(=O)OC(C[SiH3])CC(C)=O + [H] | 98.5 |
| methylthio | CSC(C[SiH3])OC(C)=O | [CH2]C(=O)OC(C[SiH3])SC + [H] | 98.5 |
| mercapto | CC(=O)OC(S)C[SiH3] | [CH2]C(=O)OC(S)C[SiH3] + [H] | 98.5 |
| cyano | CC(=O)OC(C#N)C[SiH3] | [CH2]C(=O)OC(C#N)C[SiH3] + [H] | 98.7 |
| isopropyl | CC(=O)OC(C[SiH3])C(C)C | [CH2]C(=O)OC(C[SiH3])C(C)C + [H] | 98.5 |

| substituent | molecule | product | bond dissociation enthalpy (kcal/mol) |
| --- | --- | --- | --- |
| H | O=C(CCO)C[N+](=O)[O-] | O=[C]C[N+](=O)[O-] + [CH2]CO | 87.9 |
| methyl | CC(O)CC(=O)C[N+](=O)[O-] | [CH2]C(C)O + O=[C]C[N+](=O)[O-] | 88.5 |
| chloromethyl | O=C(CC(O)CCl)C[N+](=O)[O-] | O=[C]C[N+](=O)[O-] + [CH2]C(O)CCl | 86.8 |
| hydroxymethyl | O=C(CC(O)CO)C[N+](=O)[O-] | O=[C]C[N+](=O)[O-] + [CH2]C(O)CO | 87.7 |
| methylsulfonyl | CS(=O)(=O)C(O)CC(=O)C[N+](=O)[O-] | [CH2]C(O)S(C)(=O)=O + O=[C]C[N+](=O)[O-] | 86.4 |
| 4-chlorophenyl | O=C(CC(O)c1ccc(Cl)cc1)C[N+](=O)[O-] | O=[C]C[N+](=O)[O-] + [CH2]C(O)c1ccc(Cl)cc1 | 88.4 |